Binding of pairs of molecules (calculated, gas phase, best geometry found, against the relaxed molecules far apart, ±0.4 kJ/mol)

pair	interaction energy (kJ/mol)	closest contact
CO/C=C/Cl with CCO (ethanol)	-19	O···H 2.01 Å
O=[N+]([O-])C[P@@H]Cl with CSC (dimethyl sulfide)	-28	O···H 2.45 Å
C=C[C@@H](Cl)C=O with C (methane)	-5	H···H 2.55 Å
O/N=C/CBr with C1CCOC1 (tetrahydrofuran)	-42	H···O 1.73 Å
C[C@@H](F)N(C)C with CC(=O)O (acetic acid)	-23	F···H 1.82 Å
CC[C@@H](S)Cl with c1cc[nH]c1 (pyrrole)	-26	H···C 2.58 Å